Computed tautomers (isolated molecules, 298.15 K, ±0.02 eV)

{"tautomer_a": "C=C(O)c1cc(C(C)=O)ccc1SC", "tautomer_b": "CSc1ccc(C(C)=O)cc1C(C)=O", "delta_h_a_to_b_ev": -0.370, "delta_g_a_to_b_ev": -0.412}
{"tautomer_a": "C=C(O)c1ccc(SC)c(C(=C)O)c1", "tautomer_b": "CSc1ccc(C(C)=O)cc1C(C)=O", "delta_h_a_to_b_ev": -0.885, "delta_g_a_to_b_ev": -0.943}
{"tautomer_a": "C=C(O)c1ccc(SC)c(C(C)=O)c1", "tautomer_b": "CSc1ccc(C(C)=O)cc1C(C)=O", "delta_h_a_to_b_ev": -0.521, "delta_g_a_to_b_ev": -0.537}
{"tautomer_a": "CSc1ccc(C(=N)O)c(O)c1", "tautomer_b": "CSc1ccc(C(N)=O)c(O)c1", "delta_h_a_to_b_ev": -0.557, "delta_g_a_to_b_ev": -0.580}
{"tautomer_a": "CSC1=CC=C(C(N)=O)C(=O)C1", "tautomer_b": "CSc1ccc(C(N)=O)c(O)c1", "delta_h_a_to_b_ev": -0.879, "delta_g_a_to_b_ev": -0.833}
{"tautomer_a": "CSC1=CC(=O)C(C(=N)O)C=C1", "tautomer_b": "CSc1ccc(C(N)=O)c(O)c1", "delta_h_a_to_b_ev": -1.580, "delta_g_a_to_b_ev": -1.579}